Computed proton affinities (gas phase, 298.15 K, ±1.9 kJ/mol)

CC=NOC(=O)CCl

{"ion_formed": "CC=[NH+]OC(=O)CCl", "atom": "N", "proton_affinity_kj_per_mol": 857.8}
{"ion_formed": "CC=NOC(=[OH+])CCl", "atom": "O", "proton_affinity_kj_per_mol": 839.3}
{"ion_formed": "CC=N[OH+]C(=O)CCl", "atom": "O", "proton_affinity_kj_per_mol": 741.2}

CC=NOC(=O)CO

{"ion_formed": "CC=[NH+]OC(=O)CO", "atom": "N", "proton_affinity_kj_per_mol": 857.9}
{"ion_formed": "CC=NOC(=[OH+])CO", "atom": "O", "proton_affinity_kj_per_mol": 850.2}
{"ion_formed": "CC=N[OH+]C(=O)CO", "atom": "O", "proton_affinity_kj_per_mol": 759.8}

CC=NOC(=O)C[Si](C)(C)C

{"ion_formed": "CC=NOC(=[OH+])C[Si](C)(C)C", "atom": "O", "proton_affinity_kj_per_mol": 907.8}
{"ion_formed": "CC=[NH+]OC(=O)C[Si](C)(C)C", "atom": "N", "proton_affinity_kj_per_mol": 906.1}